# Calculated geometry and vibrations (isolated molecules, Å, at the energy minimum)

## C[C@@H]1CC[C@H](Cc2[nH]cnc2NO)CC[C@@H]1C(F)F, C13H21F2N3O

Frequencies (harmonic, cm-1): 18, 26, 42, 52, 70, 90, 102, 132, 168, 198, 220, 228, 244, 256, 286, 291, 300, 318, 354, 360, 412, 438, 445, 485, 497, 513, 535, 552, 580, 635, 671, 686, 734, 746, 800, 809, 822, 864, 870, 881, 901, 928, 956, 958, 994, 1002, 1021, 1030, 1056, 1065, 1088, 1093, 1105, 1114, 1138, 1145, 1155, 1178, 1187, 1211, 1222, 1250, 1268, 1274, 1280, 1302, 1307, 1321, 1344, 1354, 1368, 1370, 1375, 1380, 1386, 1394, 1399, 1402, 1405, 1417, 1423, 1446, 1474, 1478, 1482, 1489, 1492, 1503, 1506, 1510, 1525, 1530, 1670, 2992, 3019, 3022, 3025, 3032, 3034, 3037, 3042, 3051, 3066, 3071, 3077, 3082, 3091, 3093, 3111, 3117, 3262, 3508, 3667, 3830
Zero-point energy: 215.3 kcal/mol
Entropy at 298.15 K (vibrations below 60 cm^-1 counted as 60): 584.2 J/(mol K)
Rotational constants (GHz): 0.738, 0.168, 0.163

40
C13H21F2N3O
C 0.7680 2.6251 -0.8727
C 1.9169 1.6529 -0.5972
C 1.6962 0.3103 -1.3087
C 0.3861 -0.4062 -0.9756
C 0.4251 -1.3400 0.2396
C -1.0026 -1.5994 0.7450
C -1.9435 -2.0384 -0.3175
N -1.8040 -3.2013 -1.0396
C -2.8004 -3.2381 -1.9674
N -3.5798 -2.1894 -1.8817
C -3.0501 -1.4398 -0.8576
N -3.5929 -0.2015 -0.4626
O -4.5418 -0.4307 0.6153
C 1.2990 -0.8366 1.3929
C 1.1979 0.6624 1.6892
C 2.2181 1.4912 0.9014
C 2.3932 2.8385 1.5640
F 2.9001 2.6822 2.8200
F 3.2931 3.5988 0.8801
H 0.4966 2.5950 -1.9279
H -0.1287 2.3888 -0.2998
H 1.0553 3.6492 -0.6378
H 2.8142 2.0897 -1.0401
H 2.5474 -0.3507 -1.1196
H 1.7092 0.5203 -2.3802
H -0.4072 0.3305 -0.8301
H 0.0690 -0.9921 -1.8398
H 0.8479 -2.2985 -0.0831
H -1.4055 -0.6745 1.1632
H -0.9755 -2.3298 1.5581
H -1.0908 -3.8954 -0.9093
H -2.9058 -4.0473 -2.6686
H -4.1838 0.1159 -1.2230
H -4.2293 0.1772 1.2888
H 2.3454 -1.0760 1.1923
H 1.0307 -1.4012 2.2886
H 1.3853 0.8213 2.7509
H 0.1840 1.0255 1.4977
H 3.1907 0.9974 0.9982
H 1.4723 3.4146 1.6546

## C[C@@H]1CC[C@H](Cc2[nH]cnc2NO)CC[C@H]1C(F)F, C13H21F2N3O

Frequencies (harmonic, cm-1): 21, 26, 34, 42, 64, 86, 94, 148, 165, 185, 198, 215, 247, 267, 277, 282, 317, 335, 364, 378, 395, 421, 448, 460, 487, 502, 525, 557, 558, 655, 683, 715, 750, 774, 778, 808, 818, 831, 886, 891, 907, 924, 943, 957, 988, 990, 1034, 1037, 1040, 1071, 1081, 1093, 1098, 1114, 1126, 1162, 1174, 1187, 1196, 1212, 1219, 1237, 1255, 1273, 1295, 1297, 1312, 1318, 1336, 1344, 1360, 1375, 1379, 1386, 1389, 1396, 1400, 1403, 1412, 1414, 1419, 1433, 1472, 1479, 1488, 1492, 1497, 1504, 1508, 1517, 1518, 1526, 1665, 3004, 3008, 3010, 3014, 3026, 3034, 3037, 3048, 3054, 3058, 3064, 3072, 3078, 3103, 3105, 3113, 3132, 3267, 3504, 3666, 3827
Zero-point energy: 215.2 kcal/mol
Entropy at 298.15 K (vibrations below 60 cm^-1 counted as 60): 586.8 J/(mol K)
Rotational constants (GHz): 0.802, 0.163, 0.144

40
C13H21F2N3O
C 2.1724 3.0941 -0.8767
C 1.2259 1.9359 -1.1944
C 0.4524 1.5767 0.0795
C -0.7312 0.6310 -0.1356
C -0.4068 -0.8533 0.0337
C -0.3506 -1.2739 1.5109
C -1.6284 -1.1377 2.2574
N -1.9933 -0.0169 2.9746
C -3.2128 -0.2470 3.5259
N -3.6744 -1.4301 3.1952
C -2.6950 -1.9852 2.4124
N -2.8187 -3.3018 1.9299
O -2.8872 -3.2776 0.4836
C 0.9100 -1.2515 -0.6370
C 1.2000 -0.5579 -1.9681
C 1.9859 0.7511 -1.8171
C 2.5506 1.1502 -3.1657
F 3.3478 0.1631 -3.6632
F 1.5442 1.3324 -4.0678
H 2.9321 2.7769 -0.1595
H 1.6202 3.9212 -0.4320
H 2.6827 3.4844 -1.7548
H 0.4888 2.2773 -1.9289
H 0.0852 2.5171 0.4964
H 1.1473 1.1707 0.8233
H -1.1314 0.8009 -1.1371
H -1.5460 0.8855 0.5448
H -1.2204 -1.4192 -0.4249
H -0.0439 -2.3214 1.5633
H 0.4314 -0.6995 2.0186
H -1.4414 0.8147 3.0801
H -3.7121 0.4728 4.1497
H -3.7348 -3.6259 2.2207
H -2.2687 -3.9713 0.2437
H 0.9016 -2.3332 -0.7844
H 1.7406 -1.0544 0.0493
H 1.7991 -1.2241 -2.5874
H 0.2748 -0.3777 -2.5186
H 2.8594 0.5436 -1.1870
H 3.1448 2.0603 -3.1529

## COCCCP(=O)(OC)OC, C6H15O4P

Frequencies (harmonic, cm-1): 33, 64, 71, 93, 103, 128, 128, 135, 176, 205, 227, 235, 275, 298, 321, 386, 422, 479, 495, 564, 695, 751, 832, 840, 901, 919, 1030, 1062, 1084, 1100, 1109, 1168, 1180, 1187, 1190, 1192, 1215, 1216, 1234, 1251, 1288, 1314, 1353, 1391, 1432, 1450, 1477, 1482, 1482, 1487, 1499, 1508, 1509, 1515, 1519, 1522, 1532, 2991, 2997, 3039, 3048, 3050, 3056, 3057, 3060, 3101, 3112, 3134, 3134, 3141, 3158, 3168
Zero-point energy: 138.7 kcal/mol
Entropy at 298.15 K (vibrations below 60 cm^-1 counted as 60): 499.6 J/(mol K)
Rotational constants (GHz): 1.423, 0.678, 0.599

26
C6H15O4P
C 0.1887 0.8530 2.9668
O -0.0293 -0.3185 2.2172
C 1.0886 -0.6221 1.4062
C 0.7508 -1.8182 0.5431
C -0.5336 -1.6570 -0.2707
P -0.6159 -0.2979 -1.4313
O -1.7454 -0.3600 -2.3583
O -0.5614 1.0565 -0.5948
C -1.7849 1.5513 -0.0371
O 0.8280 -0.3118 -2.0718
C 1.0765 0.5419 -3.1973
H 1.0638 0.7504 3.6158
H -0.6920 1.0189 3.5812
H 0.3411 1.7145 2.3089
H 1.3399 0.2454 0.7882
H 1.9544 -0.8506 2.0387
H 0.6353 -2.6919 1.1857
H 1.5920 -2.0093 -0.1231
H -1.3885 -1.5329 0.3962
H -0.7232 -2.5539 -0.8616
H -2.5824 1.4978 -0.7742
H -2.0460 0.9714 0.8473
H -1.6041 2.5835 0.2447
H 1.0814 1.5827 -2.8806
H 0.3141 0.3889 -3.9571
H 2.0523 0.2678 -3.5822

## FC(F)(F)Oc1cccc(Cc2cccs2)c1, C12H9F3OS

Frequencies (harmonic, cm-1): 8, 18, 24, 42, 72, 96, 196, 200, 258, 292, 297, 346, 369, 449, 478, 489, 509, 552, 568, 575, 632, 642, 648, 678, 708, 712, 719, 761, 772, 816, 842, 869, 889, 901, 913, 928, 941, 992, 994, 1020, 1059, 1098, 1103, 1155, 1174, 1180, 1211, 1214, 1259, 1267, 1278, 1300, 1306, 1339, 1350, 1396, 1473, 1484, 1487, 1525, 1581, 1640, 1658, 3040, 3086, 3180, 3198, 3201, 3205, 3220, 3226, 3255
Zero-point energy: 116.3 kcal/mol
Entropy at 298.15 K (vibrations below 60 cm^-1 counted as 60): 510.2 J/(mol K)
Rotational constants (GHz): 0.628, 0.282, 0.224

26
C12H9F3OS
F 0.5439 -2.0174 -2.1865
C -0.4411 -1.6944 -3.0252
F -0.7676 -2.7690 -3.7194
F 0.0467 -0.7800 -3.8644
O -1.5469 -1.2678 -2.3855
C -1.4004 -0.1005 -1.6237
C -1.7539 1.1115 -2.1963
C -1.6574 2.2586 -1.4211
C -1.2174 2.1803 -0.1023
C -0.8717 0.9561 0.4613
C -0.3919 0.8615 1.8917
C 0.9084 0.1289 2.0262
C 1.1439 -1.0543 2.6685
C 2.4957 -1.4881 2.5628
C 3.2609 -0.6222 1.8383
S 2.3457 0.7149 1.2817
C -0.9678 -0.1992 -0.3151
H -2.0875 1.1422 -3.2224
H -1.9206 3.2162 -1.8466
H -1.1413 3.0804 0.4933
H -0.3119 1.8667 2.3076
H -1.1325 0.3285 2.4914
H 0.3721 -1.5943 3.1972
H 2.8771 -2.3975 2.9997
H 4.3078 -0.6978 1.5992
H -0.6926 -1.1633 0.0898

## CCO[C@H]1CC[C@@H](C(=O)O[C@@H]2C[C@H](CN)CSC[C@@H]2NO)CC1, C16H30N2O4S

Frequencies (harmonic, cm-1): 10, 18, 37, 42, 49, 68, 76, 79, 95, 100, 123, 137, 167, 175, 196, 220, 227, 232, 247, 258, 276, 282, 302, 317, 323, 345, 350, 369, 377, 391, 418, 452, 469, 476, 500, 513, 537, 574, 605, 638, 652, 706, 776, 788, 799, 805, 817, 826, 846, 853, 862, 873, 891, 898, 930, 951, 953, 956, 964, 984, 992, 1010, 1038, 1052, 1061, 1068, 1076, 1092, 1106, 1108, 1116, 1121, 1128, 1146, 1149, 1162, 1169, 1171, 1202, 1217, 1221, 1240, 1253, 1255, 1267, 1276, 1291, 1295, 1321, 1326, 1328, 1330, 1335, 1340, 1349, 1360, 1366, 1371, 1382, 1386, 1392, 1394, 1400, 1403, 1413, 1416, 1419, 1422, 1425, 1457, 1483, 1484, 1490, 1492, 1495, 1498, 1502, 1511, 1515, 1519, 1519, 1661, 1774, 2968, 2984, 3005, 3015, 3026, 3029, 3032, 3036, 3041, 3042, 3043, 3052, 3057, 3060, 3066, 3081, 3084, 3087, 3087, 3100, 3102, 3105, 3112, 3116, 3128, 3130, 3437, 3508, 3596, 3842
Zero-point energy: 292.7 kcal/mol
Entropy at 298.15 K (vibrations below 60 cm^-1 counted as 60): 698.7 J/(mol K)
Rotational constants (GHz): 0.399, 0.113, 0.094

53
C16H30N2O4S
C -2.8937 -3.3721 -4.8720
C -2.7930 -2.0614 -4.1151
O -2.5099 -2.2607 -2.7416
C -1.1300 -2.4246 -2.4516
C -0.4292 -1.0800 -2.3070
C 1.0342 -1.2737 -1.9221
C 1.1573 -2.0646 -0.6162
C 0.6685 -1.2701 0.5791
O -0.0332 -1.7010 1.4620
O 1.1380 -0.0138 0.5513
C 0.7545 0.8414 1.6437
C 0.8262 2.2635 1.1070
C 0.0034 3.2539 1.9347
C -0.6996 4.2648 1.0285
N -1.6788 3.5957 0.1783
C 0.8004 4.0272 2.9803
S 2.0063 3.0844 3.9508
C 1.2667 1.4383 4.0678
C 1.5870 0.5146 2.8825
N 3.0041 0.4915 2.5421
O 3.6997 0.0687 3.7348
C 0.4230 -3.3989 -0.7220
C -1.0274 -3.2231 -1.1661
H -1.9507 -3.9170 -4.8488
H -3.6635 -4.0011 -4.4292
H -3.1504 -3.1883 -5.9155
H -2.0399 -1.4113 -4.5715
H -3.7448 -1.5330 -4.1511
H -0.6471 -2.9893 -3.2619
H -0.5011 -0.5104 -3.2350
H -0.9523 -0.5051 -1.5370
H 1.5446 -1.8381 -2.7073
H 1.5389 -0.3147 -1.8308
H 2.2183 -2.2445 -0.4179
H -0.2847 0.6129 1.8901
H 1.8606 2.6024 1.0165
H 0.3979 2.2290 0.1054
H -0.7844 2.6964 2.4534
H 0.0473 4.7310 0.3819
H -1.1306 5.0600 1.6485
H -2.0357 4.2279 -0.5244
H -2.4719 3.2908 0.7272
H 1.3978 4.7974 2.4870
H 0.1144 4.5320 3.6606
H 0.1930 1.5129 4.2402
H 1.7135 1.0086 4.9617
H 1.3250 -0.5009 3.1801
H 3.3038 1.4603 2.4488
H 4.2101 -0.6783 3.4175
H 0.4546 -3.9177 0.2346
H 0.9551 -4.0179 -1.4493
H -1.5915 -2.6994 -0.3925
H -1.5009 -4.1944 -1.3104

## CCO[C@H]1CC[C@H](C(=O)O[C@@H]2C[C@@H](CN)CSC[C@@H]2NO)CC1, C16H30N2O4S

Frequencies (harmonic, cm-1): 12, 23, 44, 47, 58, 70, 84, 87, 106, 121, 136, 147, 160, 184, 214, 221, 232, 243, 252, 278, 306, 312, 328, 330, 336, 349, 357, 365, 386, 402, 424, 441, 468, 495, 521, 555, 584, 616, 627, 662, 669, 716, 762, 786, 792, 805, 822, 827, 837, 877, 879, 889, 890, 897, 904, 929, 937, 958, 975, 983, 989, 994, 1020, 1030, 1044, 1053, 1062, 1081, 1105, 1114, 1125, 1126, 1132, 1133, 1141, 1154, 1168, 1193, 1196, 1209, 1228, 1235, 1249, 1258, 1264, 1269, 1280, 1303, 1322, 1324, 1329, 1335, 1341, 1355, 1362, 1364, 1374, 1375, 1380, 1383, 1393, 1394, 1400, 1409, 1415, 1416, 1420, 1423, 1427, 1458, 1477, 1478, 1483, 1488, 1494, 1495, 1501, 1502, 1507, 1519, 1522, 1681, 1759, 2978, 3005, 3016, 3024, 3029, 3032, 3041, 3045, 3048, 3052, 3054, 3056, 3059, 3062, 3065, 3085, 3086, 3086, 3090, 3102, 3106, 3107, 3116, 3117, 3120, 3130, 3441, 3495, 3588, 3841
Zero-point energy: 293.4 kcal/mol
Entropy at 298.15 K (vibrations below 60 cm^-1 counted as 60): 685.9 J/(mol K)
Rotational constants (GHz): 0.437, 0.113, 0.102

53
C16H30N2O4S
C 1.9392 -4.2499 4.4158
C 0.9295 -3.1469 4.6693
O 1.1746 -2.0093 3.8608
C 0.6021 -2.0955 2.5585
C -0.8547 -1.6430 2.5740
C -0.9862 -0.1683 2.9470
C -0.1249 0.7284 2.0602
C -0.6865 0.8157 0.6553
O -1.7586 0.3735 0.3064
O 0.1422 1.4751 -0.1582
C -0.2787 1.6621 -1.5320
C -0.0209 0.3672 -2.3080
C -0.8857 0.0975 -3.5521
C -2.2013 -0.6109 -3.2111
N -3.0941 0.2334 -2.4206
C -1.1983 1.3159 -4.4178
S 0.1682 2.4518 -4.7391
C 0.0073 3.5090 -3.2850
C 0.5151 2.8856 -1.9877
N 1.9381 2.5570 -2.0448
O 2.6414 3.8078 -2.1954
C 1.3342 0.2574 2.0605
C 1.4339 -1.2068 1.6471
H 2.9461 -3.8853 4.6089
H 1.7447 -5.1004 5.0694
H 1.8927 -4.5998 3.3852
H -0.0897 -3.5135 4.5121
H 0.9980 -2.8046 5.7013
H 0.6599 -3.1307 2.2054
H -1.2839 -1.8127 1.5844
H -1.4256 -2.2534 3.2759
H -0.6584 -0.0312 3.9784
H -2.0299 0.1364 2.8839
H -0.1560 1.7538 2.4405
H -1.3417 1.9042 -1.5326
H 1.0338 0.3297 -2.5785
H -0.1825 -0.4612 -1.6156
H -0.3116 -0.6041 -4.1640
H -1.9637 -1.5633 -2.7214
H -2.7079 -0.8522 -4.1479
H -2.8121 0.2285 -1.4471
H -4.0358 -0.1299 -2.4568
H -1.5428 0.9784 -5.3959
H -2.0111 1.8895 -3.9721
H -1.0343 3.8200 -3.1925
H 0.6096 4.3922 -3.4925
H 0.4101 3.6308 -1.1971
H 2.1004 2.1053 -2.9425
H 3.2499 3.7868 -1.4545
H 1.9302 0.8813 1.3973
H 1.7268 0.3665 3.0721
H 2.4719 -1.5382 1.6742
H 1.0774 -1.3296 0.6191